# Conformers, calculated (gas phase, atoms numbered as in the SMILES, hydrogens last, ±0.004 eV)

## C=C[C@@H](S/C=C/Oc1ccccc1)P(C)C

| conformer | shape | energy above the lowest (eV) |
| --- | --- | --- |
| 1 | C1-C2-C3-S4 117°; C2-C3-S4-C5 52°; C3-S4-C5-C6 97°; C5-C6-O7-C8 151°; C6-O7-C8-C9 -30° | 0.000 |
| 2 | C1-C2-C3-S4 112°; C2-C3-S4-C5 -74°; C3-S4-C5-C6 94°; C5-C6-O7-C8 -161°; C6-O7-C8-C9 31° | 0.007 |
| 3 | C1-C2-C3-S4 114°; C2-C3-S4-C5 -66°; C3-S4-C5-C6 -126°; C5-C6-O7-C8 -153°; C6-O7-C8-C9 27° | 0.034 |
| 4 | C1-C2-C3-S4 116°; C2-C3-S4-C5 -63°; C3-S4-C5-C6 -121°; C5-C6-O7-C8 -150°; C6-O7-C8-C9 -153° | 0.035 |
| 5 | C1-C2-C3-S4 108°; C2-C3-S4-C5 -73°; C3-S4-C5-C6 96°; C5-C6-O7-C8 -160°; C6-O7-C8-C9 -151° | 0.042 |

## C=C[C@@H](S/C=C\Oc1ccccc1)P(C)C

| conformer | shape | energy above the lowest (eV) |
| --- | --- | --- |
| 1 | C1-C2-C3-S4 126°; C2-C3-S4-C5 -59°; C3-S4-C5-C6 -41°; C5-C6-O7-C8 155°; C6-O7-C8-C9 157° | 0.000 |
| 2 | C1-C2-C3-S4 122°; C2-C3-S4-C5 -64°; C3-S4-C5-C6 168°; C5-C6-O7-C8 -147°; C6-O7-C8-C9 24° | 0.037 |
| 3 | C1-C2-C3-S4 118°; C2-C3-S4-C5 -64°; C3-S4-C5-C6 -159°; C5-C6-O7-C8 152°; C6-O7-C8-C9 154° | 0.052 |
| 4 | C1-C2-C3-S4 120°; C2-C3-S4-C5 -69°; C3-S4-C5-C6 89°; C5-C6-O7-C8 -154°; C6-O7-C8-C9 28° | 0.054 |
| 5 | C1-C2-C3-S4 132°; C2-C3-S4-C5 -176°; C3-S4-C5-C6 -157°; C5-C6-O7-C8 146°; C6-O7-C8-C9 -25° | 0.079 |